**Vibrations, computed (isolated molecules, harmonic)**

O=S(=O)(CCO[C@H]1CCN[C@H](CCO)C1)[C@@H]1C[C@H]2CC[C@@H]2CCS1, C17H31NO4S2:

Vibrational wavenumbers, cm⁻¹: 7, 12, 25, 40, 55, 71, 76, 88, 93, 104, 118, 146, 170, 175, 193, 204, 221, 227, 237, 260, 279, 289, 304, 307, 331, 343, 364, 390, 427, 450, 459, 485, 493, 503, 530, 554, 575, 592, 599, 636, 666, 692, 709, 728, 757, 772, 788, 808, 824, 832, 847, 852, 868, 902, 906, 926, 938, 944, 950, 967, 983, 998, 999, 1016, 1028, 1033, 1050, 1073, 1084, 1096, 1097, 1106, 1109, 1123, 1128, 1135, 1142, 1157, 1165, 1169, 1178, 1208, 1211, 1213, 1223, 1228, 1240, 1241, 1247, 1258, 1263, 1264, 1274, 1278, 1295, 1302, 1312, 1316, 1323, 1323, 1343, 1363, 1367, 1368, 1372, 1378, 1383, 1391, 1398, 1402, 1405, 1417, 1417, 1435, 1438, 1463, 1471, 1474, 1480, 1482, 1487, 1487, 1494, 1496, 1501, 1510, 1516, 1535, 2993, 3014, 3017, 3022, 3022, 3023, 3026, 3037, 3040, 3044, 3052, 3052, 3056, 3058, 3061, 3064, 3074, 3074, 3075, 3077, 3080, 3082, 3091, 3101, 3103, 3115, 3127, 3139, 3148, 3472, 3757
Zero-point energy: 1264 kJ/mol
Entropy at 298.15 K (vibrations below 60 cm^-1 counted as 60): 700.3 J/(mol K)
Rotational constants (GHz): 0.355, 0.083, 0.075

O=S(=O)(CCOc1cnnnc1)Nc1cccc2[nH]ccc12, C13H13N5O3S:

Vibrational wavenumbers, cm⁻¹: 26, 46, 55, 72, 91, 124, 128, 150, 170, 216, 219, 230, 238, 248, 290, 306, 343, 395, 423, 435, 446, 450, 466, 519, 524, 530, 541, 561, 599, 629, 633, 636, 657, 718, 734, 752, 763, 774, 799, 822, 840, 865, 892, 903, 908, 912, 916, 952, 976, 978, 1002, 1044, 1050, 1071, 1083, 1099, 1110, 1116, 1141, 1186, 1188, 1204, 1210, 1229, 1270, 1276, 1313, 1318, 1343, 1356, 1387, 1389, 1403, 1415, 1428, 1443, 1444, 1460, 1496, 1519, 1543, 1552, 1584, 1610, 1633, 1669, 3039, 3074, 3097, 3141, 3192, 3192, 3209, 3210, 3233, 3242, 3270, 3604, 3679
Zero-point energy: 692 kJ/mol
Entropy at 298.15 K (vibrations below 60 cm^-1 counted as 60): 573.0 J/(mol K)
Rotational constants (GHz): 0.454, 0.242, 0.204

O=S(=O)(CCc1cncc2ccccc12)c1[nH]nc2cccnc12, C17H14N4O2S:

Vibrational wavenumbers, cm⁻¹: 33, 52, 58, 65, 74, 111, 129, 154, 178, 184, 233, 242, 259, 278, 282, 328, 362, 407, 427, 440, 446, 471, 479, 501, 522, 530, 545, 566, 583, 595, 621, 654, 656, 668, 703, 724, 739, 760, 779, 786, 795, 808, 814, 864, 874, 894, 928, 929, 962, 962, 967, 981, 994, 1002, 1014, 1026, 1039, 1070, 1080, 1131, 1138, 1156, 1171, 1178, 1188, 1200, 1225, 1255, 1265, 1279, 1288, 1298, 1332, 1349, 1358, 1384, 1390, 1396, 1407, 1412, 1423, 1429, 1453, 1455, 1484, 1494, 1510, 1546, 1560, 1582, 1616, 1629, 1652, 1670, 3043, 3056, 3102, 3118, 3151, 3168, 3178, 3181, 3185, 3199, 3199, 3207, 3214, 3601
Zero-point energy: 763 kJ/mol
Entropy at 298.15 K (vibrations below 60 cm^-1 counted as 60): 578.5 J/(mol K)
Rotational constants (GHz): 0.334, 0.282, 0.213